Bond dissociation enthalpies, computed (gas phase, 298.15 K, ±0.5 kcal/mol)

**CCNC(=O)C(N)CC**

bond: radicals formed | bond dissociation enthalpy (kcal/mol)
C-C: CCNC(=O)[CH]N + [CH2]C | 77.2
C-N: CC[CH]C(=O)NCC + [NH2] | 82.7
C-C: CCN[C]=O + CC[CH]N | 82.9
C-C: [CH3] + [CH2]NC(=O)C(N)CC | 82.9
C-H: CCNC(=O)[C](N)CC + [H] | 85.3
C-C: [CH2]C(N)C(=O)NCC + [CH3] | 89.8
C-H: C[CH]NC(=O)C(N)CC + [H] | 92.3
C-N: [CH2]C + CCC(N)C([NH])=O | 97.3
C-N: CC[NH] + CCC(N)[C]=O | 97.7
C-H: C[CH]C(N)C(=O)NCC + [H] | 99.4
N-H: CCNC(=O)C([NH])CC + [H] | 100.1
C-H: [CH2]CC(N)C(=O)NCC + [H] | 100.6
C-H: [CH2]CNC(=O)C(N)CC + [H] | 102.3
N-H: CC[N]C(=O)C(N)CC + [H] | 108.5

**CCNC(=O)C(N)CN**

C-C: CCNC(=O)[CH]N + [CH2]N | 73.4
C-C: [CH3] + [CH2]NC(=O)C(N)CN | 82.4
C-C: CCN[C]=O + N[CH]CN | 83.2
C-H: CCNC(=O)[C](N)CN + [H] | 83.9
C-N: CCNC(=O)[CH]CN + [NH2] | 84.9
C-N: [CH2]C(N)C(=O)NCC + [NH2] | 88.6
C-H: CCNC(=O)C(N)[CH]N + [H] | 92.2
C-H: C[CH]NC(=O)C(N)CN + [H] | 94.3
C-N: CC[NH] + NCC(N)[C]=O | 99.0
C-N: [CH2]C + [NH]C(=O)C(N)CN | 99.0
N-H: CCNC(=O)C(N)C[NH] + [H] | 100.6
N-H: CCNC(=O)C([NH])CN + [H] | 101.4
C-H: [CH2]CNC(=O)C(N)CN + [H] | 101.7
N-H: CC[N]C(=O)C(N)CN + [H] | 110.3

**CCNC(=O)C(N)CO**

C-C: CCNC(=O)[CH]N + [CH2]O | 78.3
C-C: [CH3] + [CH2]NC(=O)C(N)CO | 83.2
C-N: CCNC(=O)[CH]CO + [NH2] | 84.9
C-C: CCN[C]=O + N[CH]CO | 85.0
C-H: CCNC(=O)[C](N)CO + [H] | 87.8
C-H: C[CH]NC(=O)C(N)CO + [H] | 92.5
C-H: CCNC(=O)C(N)[CH]O + [H] | 96.2
C-O: [CH2]C(N)C(=O)NCC + [OH] | 97.7
C-N: [CH2]C + [NH]C(=O)C(N)CO | 99.1
C-N: CC[NH] + NC([C]=O)CO | 99.9
N-H: CCNC(=O)C([NH])CO + [H] | 101.0
C-H: [CH2]CNC(=O)C(N)CO + [H] | 102.3
O-H: CCNC(=O)C(N)C[O] + [H] | 107.3
N-H: CC[N]C(=O)C(N)CO + [H] | 110.3